Calculated bond dissociation enthalpies (gas phase, 298.15 K, some bonds left out, machine-learned potential, ±0.02 eV)

CCCC(=O)C(O)C(C)C

bond: radicals formed, bond dissociation enthalpy (eV)
C-C: CCCC(=O)[CH]O + isopropyl radical (C[CH]C), 3.075
C-H: CCCC(=O)[C](O)C(C)C + hydrogen atom ([H]), 3.469
C-C: CCC[C]=O + CC(C)[CH]O, 3.581
C-C: ethyl radical ([CH2]C) + [CH2]C(=O)C(O)C(C)C, 3.625
C-C: [CH2]CC + CC(C)C(O)[C]=O, 3.764
C-C: C[CH]C(O)C(=O)CCC + methyl radical ([CH3]), 3.856
C-C: methyl radical ([CH3]) + [CH2]CC(=O)C(O)C(C)C, 3.896
C-O: CCCC(=O)[CH]C(C)C + hydroxyl radical ([OH]), 3.904
C-H: CC[CH]C(=O)C(O)C(C)C + hydrogen atom ([H]), 3.975
C-H: CCCC(=O)C(O)[C](C)C + hydrogen atom ([H]), 4.200
C-H: C[CH]CC(=O)C(O)C(C)C + hydrogen atom ([H]), 4.302
C-H: [CH2]CCC(=O)C(O)C(C)C + hydrogen atom ([H]), 4.406
C-H: [CH2]C(C)C(O)C(=O)CCC + hydrogen atom ([H]), 4.423
O-H: CCCC(=O)C([O])C(C)C + hydrogen atom ([H]), 4.672

CCCC(=O)C(O)c1ccc(Cl)cc1

C-C: CCC[C]=O + O[CH]c1ccc(Cl)cc1, 3.045
C-H: CCCC(=O)[C](O)c1ccc(Cl)cc1 + hydrogen atom ([H]), 3.303
C-O: CCCC(=O)[CH]c1ccc(Cl)cc1 + hydroxyl radical ([OH]), 3.504
C-C: ethyl radical ([CH2]C) + [CH2]C(=O)C(O)c1ccc(Cl)cc1, 3.639
C-C: CCCC(=O)[CH]O + Clc1cc[c]cc1, 3.710
C-C: [CH2]CC + O=[C]C(O)c1ccc(Cl)cc1, 3.838
C-C: methyl radical ([CH3]) + [CH2]CC(=O)C(O)c1ccc(Cl)cc1, 3.919
C-H: CC[CH]C(=O)C(O)c1ccc(Cl)cc1 + hydrogen atom ([H]), 3.987
C-Cl: CCCC(=O)C(O)c1cc[c]cc1 + chlorine atom ([Cl]), 4.209
C-H: C[CH]CC(=O)C(O)c1ccc(Cl)cc1 + hydrogen atom ([H]), 4.282
C-H: [CH2]CCC(=O)C(O)c1ccc(Cl)cc1 + hydrogen atom ([H]), 4.414
O-H: CCCC(=O)C([O])c1ccc(Cl)cc1 + hydrogen atom ([H]), 4.620
C-H: CCCC(=O)C(O)c1[c]cc(Cl)cc1 + hydrogen atom ([H]), 4.882
C-H: CCCC(=O)C(O)c1c[c]c(Cl)cc1 + hydrogen atom ([H]), 4.967

CN(C)C(O)C(=O)CCF

C-N: C[N]C + O=C([CH]O)CCF, 2.855
C-H: CN(C)[C](O)C(=O)CCF + hydrogen atom ([H]), 3.323
C-O: CN(C)[CH]C(=O)CCF + hydroxyl radical ([OH]), 3.440
C-N: methyl radical ([CH3]) + C[N]C(O)C(=O)CCF, 3.498
C-C: CN(C)[CH]O + O=[C]CCF, 3.531
C-C: [CH2]C(=O)C(O)N(C)C + [CH2]F, 3.698
C-C: CN(C)C(O)[C]=O + [CH2]CF, 3.819
C-H: CN(C)C(O)C(=O)[CH]CF + hydrogen atom ([H]), 4.040
C-H: [CH2]N(C)C(O)C(=O)CCF + hydrogen atom ([H]), 4.105
C-H: CN(C)C(O)C(=O)C[CH]F + hydrogen atom ([H]), 4.354
C-F: [CH2]CC(=O)C(O)N(C)C + fluorine atom ([F]), 4.863

COC(=O)C(O)C(=O)Cc1ccc(Cl)cc1

C-C: COC(=O)[CH]O + O=[C]Cc1ccc(Cl)cc1, 3.001
C-C: CO[C]=O + O=C([CH]O)Cc1ccc(Cl)cc1, 3.185
C-C: COC(=O)C(O)[C]=O + [CH2]c1ccc(Cl)cc1, 3.241
C-H: COC(=O)[C](O)C(=O)Cc1ccc(Cl)cc1 + hydrogen atom ([H]), 3.551
C-H: COC(=O)C(O)C(=O)[CH]c1ccc(Cl)cc1 + hydrogen atom ([H]), 3.633
C-O: COC(=O)[CH]C(=O)Cc1ccc(Cl)cc1 + hydroxyl radical ([OH]), 3.826
C-O: methyl radical ([CH3]) + [O]C(=O)C(O)C(=O)Cc1ccc(Cl)cc1, 3.892
C-Cl: COC(=O)C(O)C(=O)Cc1cc[c]cc1 + chlorine atom ([Cl]), 4.203
C-C: [CH2]C(=O)C(O)C(=O)OC + Clc1cc[c]cc1, 4.272
C-H: [CH2]OC(=O)C(O)C(=O)Cc1ccc(Cl)cc1 + hydrogen atom ([H]), 4.346
C-O: methoxy radical (C[O]) + O=[C]C(O)C(=O)Cc1ccc(Cl)cc1, 4.362
O-H: COC(=O)C([O])C(=O)Cc1ccc(Cl)cc1 + hydrogen atom ([H]), 4.744
C-H: COC(=O)C(O)C(=O)Cc1[c]cc(Cl)cc1 + hydrogen atom ([H]), 4.907
C-H: COC(=O)C(O)C(=O)Cc1c[c]c(Cl)cc1 + hydrogen atom ([H]), 4.967

COC(=O)C(O)C(C)=O

C-C: COC(=O)[CH]O + acetyl radical (C[C]=O), 2.900
C-C: CO[C]=O + CC(=O)[CH]O, 3.109
C-H: COC(=O)[C](O)C(C)=O + hydrogen atom ([H]), 3.352
C-C: COC(=O)C(O)[C]=O + methyl radical ([CH3]), 3.759
C-O: COC(=O)[CH]C(C)=O + hydroxyl radical ([OH]), 3.779
C-O: methyl radical ([CH3]) + CC(=O)C(O)C([O])=O, 3.844
C-H: [CH2]C(=O)C(O)C(=O)OC + hydrogen atom ([H]), 4.161
C-O: methoxy radical (C[O]) + CC(=O)C(O)[C]=O, 4.305
C-H: [CH2]OC(=O)C(O)C(C)=O + hydrogen atom ([H]), 4.328
O-H: COC(=O)C([O])C(C)=O + hydrogen atom ([H]), 4.696

COC(=O)CC(=O)C(O)CC#N

C-C: COC(=O)CC(=O)[CH]O + [CH2]C#N, 2.824
C-H: COC(=O)CC(=O)[C](O)CC#N + hydrogen atom ([H]), 3.487
C-C: [CH2]C(=O)OC + N#CCC(O)[C]=O, 3.619
C-C: COC(=O)C[C]=O + N#CC[CH]O, 3.622
C-C: CO[C]=O + [CH2]C(=O)C(O)CC#N, 3.748
C-O: COC(=O)CC(=O)[CH]CC#N + hydroxyl radical ([OH]), 3.939
C-O: methyl radical ([CH3]) + N#CCC(O)C(=O)CC([O])=O, 3.951
C-H: COC(=O)[CH]C(=O)C(O)CC#N + hydrogen atom ([H]), 4.056
C-H: COC(=O)CC(=O)C(O)[CH]C#N + hydrogen atom ([H]), 4.064
C-H: [CH2]OC(=O)CC(=O)C(O)CC#N + hydrogen atom ([H]), 4.357
C-O: methoxy radical (C[O]) + N#CCC(O)C(=O)C[C]=O, 4.440
O-H: COC(=O)CC(=O)C([O])CC#N + hydrogen atom ([H]), 4.677
C-C: [CH2]C(O)C(=O)CC(=O)OC + [C]#N, 5.241

COC(O)C(=O)CB(O)O

C-O: methoxy radical (C[O]) + O=C([CH]O)CB(O)O, 3.159
C-H: CO[C](O)C(=O)CB(O)O + hydrogen atom ([H]), 3.564
C-C: CO[CH]O + O=[C]CB(O)O, 3.612
C-O: methyl radical ([CH3]) + [O]C(O)C(=O)CB(O)O, 3.722
C-O: CO[CH]C(=O)CB(O)O + hydroxyl radical ([OH]), 3.803
C-C: COC(O)[C]=O + [CH2]B(O)O, 3.869
C-H: COC(O)C(=O)[CH]B(O)O + hydrogen atom ([H]), 4.021
C-H: [CH2]OC(O)C(=O)CB(O)O + hydrogen atom ([H]), 4.382
C-B: [CH2]C(=O)C(O)OC + O[B]O, 4.453
O-H: COC([O])C(=O)CB(O)O + hydrogen atom ([H]), 4.674
O-H: COC(O)C(=O)CB([O])O + hydrogen atom ([H]), 5.086
B-O: COC(O)C(=O)C[B]O + hydroxyl radical ([OH]), 6.603

COC(O)C(=O)CO

C-O: methoxy radical (C[O]) + O=C([CH]O)CO, 3.170
C-H: CO[C](O)C(=O)CO + hydrogen atom ([H]), 3.383
C-H: COC(O)C(=O)[CH]O + hydrogen atom ([H]), 3.469
C-C: CO[CH]O + O=[C]CO, 3.599
C-C: COC(O)[C]=O + [CH2]O, 3.710
C-O: CO[CH]C(=O)CO + hydroxyl radical ([OH]), 3.755
C-O: [CH2]C(=O)C(O)OC + hydroxyl radical ([OH]), 3.828
C-H: [CH2]OC(O)C(=O)CO + hydrogen atom ([H]), 4.248
O-H: COC(O)C(=O)C[O] + hydrogen atom ([H]), 4.658